**Reaction enthalpies from bond strengths, calculated (isolated molecules, 298.15 K, bond dissociation enthalpies in kcal/mol, ±0.5 kcal/mol)**

C=CCOC=CCC(=O)O + O -> C=CCOC=CCO + O=CO
Broken: C-C in C=CCOC=CCC(=O)O 76.7, O-H in O 118.6
Formed: C-O in C=CCOC=CCO 79.0, C-H in O=CO 98.4
ΔH = 195.3 - 177.4 = 17.9 kcal/mol